Bonds broken and formed (calculated, isolated molecules, 298.15 K, bond dissociation enthalpies in kcal/mol, ±0.6 kcal/mol)

CC(C)C(Cl)NC(=O)c1ccccc1 + ClCl -> CC(CCl)C(Cl)NC(=O)c1ccccc1 + Cl; broken C-H in CC(C)C(Cl)NC(=O)c1ccccc1 102.2, Cl-Cl in ClCl 57.8; formed C-Cl in CC(CCl)C(Cl)NC(=O)c1ccccc1 85.7, H-Cl in Cl 103.0; ΔH 160.0 - 188.7 = -28.7 kcal/mol

NN1CCOC(CO)C1 + F -> OCF + NN1CCOCC1; broken C-C in NN1CCOC(CO)C1 87.0, F-H in F 136.3; formed C-F in OCF 116.6, C-H in NN1CCOCC1 96.9; ΔH 223.3 - 213.5 = 9.8 kcal/mol